Calculated geometry (isolated molecules, Å, at the energy minimum)

22
C7H10N2O2S
O -1.075 -1.698 1.177
H 0.548 -3.246 0.465
C -0.408 -1.054 -0.991
H 0.181 0.580 -2.216
H 1.249 -0.989 0.362
N -1.444 -1.307 0.081
O -2.605 -1.078 -0.222
H 1.933 -3.312 -0.383
C -0.174 2.581 1.733
H 1.653 -1.245 -1.333
S 1.455 2.075 -0.161
C 0.957 -1.528 -0.542
H -0.603 2.979 2.639
H -0.753 -1.658 -1.828
H -1.493 0.649 -1.691
N 0.979 -2.980 -0.411
C -0.104 1.354 -0.243
C -0.864 1.719 0.836
H 1.830 3.488 1.790
C -0.479 0.430 -1.361
H -1.880 1.381 0.980
C 1.096 2.860 1.316
SMILES: NC[C@H](Cc1cccs1)[N+](=O)[O-]